Geometry, computed (isolated molecules, Å, at the energy minimum)

48
C17H26ClN2OP
H -0.108 -1.690 2.105
C -0.052 -0.656 2.454
H 2.725 -0.958 -1.896
H -0.281 -1.529 4.445
H 0.232 2.948 1.849
H -0.530 -1.427 -0.821
C 1.207 2.843 0.055
H 1.014 -2.301 0.292
C -1.651 0.116 -1.748
H -3.590 1.460 -2.811
H -3.096 -3.346 -2.369
H 2.465 -1.632 2.631
C 1.632 -0.462 4.245
H 3.247 -0.059 2.802
H -2.724 -1.771 -4.828
O 1.560 -2.569 -2.177
C 1.795 -1.596 0.008
H 2.016 -1.197 4.950
C -2.452 -2.615 -1.881
H 1.837 0.523 4.666
C -2.130 -1.093 -4.215
H -2.653 -2.654 -0.811
H 2.406 0.415 0.203
H -2.934 3.003 -2.649
C 1.494 -0.149 0.420
H 2.102 2.333 0.398
C -1.762 1.503 -1.956
N 0.652 3.588 1.187
H 2.717 -1.912 0.505
H -0.094 4.190 0.862
H -0.437 0.213 4.412
C 2.291 -0.579 2.867
N -2.751 2.021 -2.776
C 0.364 0.464 -0.394
P -2.891 -0.966 -2.545
C 0.258 1.852 -0.586
H -1.106 -1.460 -4.154
H 1.165 1.065 2.139
C -0.798 2.327 -1.367
C -0.604 -0.361 -0.969
H 1.527 3.571 -0.689
C 1.230 -0.008 1.927
H -1.412 -2.885 -2.071
H -0.953 -0.150 2.111
C 2.042 -1.717 -1.469
Cl -0.948 4.043 -1.650
H -2.135 -0.110 -4.685
C 0.113 -0.625 3.985

Structure: CP(C)c1cc([C@H](CC=O)C2CCCC2)c(CN)c(Cl)c1N

23
C10H10N2O
O -0.393 -0.438 -2.284
N -0.530 3.599 3.997
C -0.239 -2.448 -1.030
C 1.098 -1.714 -1.187
H 1.785 1.332 2.708
C -0.069 2.095 1.938
H -1.990 -1.148 -1.150
C -1.199 -1.533 -1.795
H 1.635 -2.052 -2.070
C -0.962 2.073 0.867
C 0.416 0.454 -0.272
H -1.845 2.695 0.897
H -1.403 1.260 -1.067
H -0.520 -2.515 0.019
N 0.718 -0.321 -1.413
C 1.325 0.496 0.793
C -0.722 1.263 -0.231
H -1.639 -1.993 -2.675
H 1.743 -1.803 -0.320
C 1.081 1.304 1.889
H -0.201 -3.453 -1.442
H 2.236 -0.081 0.754
C -0.323 2.928 3.075

Structure: N#Cc1ccc(N2CCCO2)cc1

28
C8H12FN3O2S2
H 2.002 -1.288 1.631
H 1.305 1.478 2.262
H -3.691 1.434 2.103
C -1.363 1.126 2.127
C 1.133 0.412 2.376
N 0.193 -2.381 -2.763
N 0.917 0.733 -1.139
S -2.914 0.645 2.853
H 1.274 0.156 3.431
C -0.590 -1.534 -3.473
C -0.976 0.606 0.770
H 1.606 0.430 -0.445
H -1.012 2.122 2.360
C -0.290 0.082 2.006
C 0.433 -0.349 -1.914
H 1.533 -2.109 -1.101
C 0.833 -1.654 -1.776
H 0.292 -3.361 -2.944
C -0.486 -0.260 -3.004
O 0.595 2.627 0.387
H -0.602 -0.927 2.252
F -1.315 -2.022 -4.469
H -0.993 0.615 -3.363
H 3.025 -0.038 1.744
S -0.171 1.684 -0.363
O -1.146 2.114 -1.307
H -1.670 -0.055 0.269
N 2.077 -0.287 1.490

Structure: NC[C@H]1[C@H](S)[C@H]1S(=O)(=O)Nc1c[nH]c(F)c1

28
C8H12FN3O2S2
H -1.682 0.804 -2.529
O -0.184 0.064 2.786
H 0.546 2.096 0.249
C 2.757 0.131 1.868
H -3.907 -1.312 -2.044
H 2.552 1.159 -1.300
N 0.810 1.499 1.023
H -4.455 0.212 -1.962
N -3.624 -0.356 -1.868
H 0.029 -1.429 -1.545
N 3.909 0.052 -0.050
H -3.776 -0.525 0.277
H -2.840 0.821 -0.341
O -1.606 1.530 1.373
F 4.901 -1.019 1.735
C 2.754 0.757 -0.324
C -0.567 -0.650 -1.093
C -1.841 -1.073 -0.417
S -0.470 0.908 -1.959
C 2.039 0.823 0.845
H 4.658 -0.139 -0.688
H -0.098 -1.569 0.856
C -3.080 -0.222 -0.511
H -2.041 -2.137 -0.467
C 3.887 -0.317 1.253
C -0.631 -0.737 0.419
H 2.463 -0.010 2.891
S -0.501 0.642 1.523

Structure: NC[C@H]1[C@@H](S)[C@H]1S(=O)(=O)Nc1c[nH]c(F)c1

28
C8H12FN3O2S2
C -2.118 0.156 1.838
S -0.595 -1.894 -0.804
C -1.628 -1.149 1.513
O -1.170 -2.472 -1.975
O 0.539 -2.474 -0.161
H -0.990 0.319 -1.626
C 1.473 1.122 -2.612
F -1.783 1.461 3.870
C -0.876 -1.615 2.557
H 2.881 2.548 -3.034
C -1.629 0.408 3.084
C 1.224 0.113 -1.526
N -0.877 -0.631 3.522
C 0.700 0.526 -0.182
N 2.682 1.887 -2.294
H -0.324 -2.529 2.665
H 1.520 0.600 -3.573
H 1.425 2.729 -0.368
H -2.727 0.809 1.241
H 1.920 -0.716 -1.484
S 0.309 2.228 0.184
H 3.481 1.269 -2.237
H 1.064 -0.053 0.654
H -2.713 -1.729 -0.159
H 0.639 1.821 -2.657
H -0.424 -0.672 4.416
C -0.188 -0.225 -1.144
N -1.816 -1.838 0.292

Structure: NC[C@H]1[C@@H](S)[C@@H]1S(=O)(=O)Nc1c[nH]c(F)c1

24
C8H15N
H 0.733 1.504 0.585
H -1.294 -0.112 2.201
H -0.898 1.998 -1.872
N 0.717 -1.028 -1.866
H -0.728 2.152 1.354
H 0.813 0.183 3.447
C 0.735 -1.190 -0.415
C 0.493 0.371 -2.217
H 1.570 -0.584 -0.058
H 0.978 -2.225 -0.176
H -2.146 0.672 -0.020
H -0.020 -1.598 -2.266
H 0.556 0.477 -3.300
C -0.290 1.272 0.887
C -0.561 -0.775 0.284
C -0.841 0.918 -1.711
C -1.082 0.586 -0.250
H 1.323 0.941 -1.793
H 0.666 -1.494 2.926
H 1.753 -0.395 2.078
H -1.638 0.467 -2.310
H -1.274 -1.601 0.266
C -0.349 -0.070 1.653
C 0.785 -0.469 2.573

Structure: C[C@H]1C[C@H]2CCNC[C@H]21